## Calculated tautomeric equilibria (isolated molecules, 298.15 K, from a machine-learned potential, ±0.4 kcal/mol)

tautomer A	tautomer B	ΔH (A to B) (kcal/mol)	ΔG (A to B) (kcal/mol)	B at equilibrium (%)
CC(=O)COC(C)=O	CC(=O)OC=C(C)O	8.9	9.1	<1
C=C(O)OCC(C)=O	CC(=O)OC=C(C)O	-17.3	-17.9	>99
C=C(O)COC(C)=O	CC(=O)OC=C(C)O	-0.8	-1.7	94
C=C(O)OC=C(C)O	CC(=O)OC=C(C)O	-25.5	-26.2	>99
C=CC(CC#N)N=CC	C=CNC(C=C)CC#N	6.4	7.1	<1
NC1=NNC(=O)C1	Nc1cc(O)n[nH]1	4.6	4.8	<1
N=C1CC(O)=NN1	Nc1cc(O)n[nH]1	-10.1	-10.6	>99
Nc1cc(=O)[nH][nH]1	Nc1cc(O)n[nH]1	-1.4	-2.1	97
NC1=NN=C(O)C1	Nc1cc(O)n[nH]1	-8.7	-9.2	>99
CCC(C)CCC(=N)O	CCC(C)CCC(N)=O	-11.8	-12.0	>99
CCC(C)CC=C(N)O	CCC(C)CCC(N)=O	-22.8	-22.9	>99
C=C(O)OC(C)CO	CC(=O)OC(C)CO	-26.9	-27.9	>99
C=CCCOOC(=C)O	C=CCCOOC(C)=O	-23.5	-24.6	>99